Relaxed molecules: calculated positions (Å); atoms in the order of the SMILES, hydrogens last

C=C[C@@H](S/C=C/C#N)c1ccc(C#N)cc1

26
C=C[C@@H](S/C=C/C#N)c1ccc(C#N)cc1
C -0.381 1.414 2.591
C -0.562 1.168 1.295
C -0.057 -0.066 0.619
S -1.444 -1.119 0.033
C -2.254 -1.437 1.533
C -3.158 -2.420 1.678
C -3.845 -2.601 2.914
N -4.406 -2.761 3.916
C 0.784 0.230 -0.598
C 2.100 -0.221 -0.661
C 2.891 0.054 -1.768
C 2.359 0.785 -2.829
C 3.169 1.074 -3.977
N 3.823 1.310 -4.904
C 1.038 1.237 -2.778
C 0.259 0.957 -1.667
H 0.160 0.722 3.225
H -0.758 2.316 3.049
H -1.108 1.869 0.674
H 0.529 -0.658 1.322
H -2.029 -0.770 2.356
H -3.402 -3.100 0.873
H 2.512 -0.791 0.162
H 3.912 -0.295 -1.815
H 0.634 1.799 -3.607
H -0.766 1.300 -1.637

O=C(O)C=C=CCC1CC1

20
O=C(O)C=C=CCC1CC1
O 0.857 3.187 -2.567
C 1.132 2.380 -1.715
O 2.179 1.536 -1.823
C 0.365 2.212 -0.468
C 0.670 1.324 0.449
C 0.965 0.427 1.350
C 0.433 -0.983 1.340
C -0.421 -1.296 0.145
C -1.870 -0.907 0.165
C -1.475 -2.358 0.252
H 2.594 1.747 -2.668
H -0.483 2.872 -0.359
H 1.641 0.710 2.149
H -0.148 -1.142 2.254
H 1.281 -1.670 1.394
H 0.083 -1.210 -0.808
H -2.240 -0.434 1.062
H -2.316 -0.558 -0.752
H -1.589 -2.852 1.206
H -1.657 -2.983 -0.608

N#CCC[C@@H](Br)CCO

19
N#CCC[C@@H](Br)CCO
N 2.606 -1.926 1.700
C 1.976 -0.999 1.981
C 1.170 0.181 2.292
C 0.658 0.866 1.025
C -0.220 -0.008 0.151
Br -1.838 -0.503 1.154
C -0.615 0.686 -1.138
C -1.370 -0.198 -2.106
O -0.523 -1.296 -2.416
H 1.784 0.873 2.868
H 0.336 -0.128 2.920
H 1.511 1.179 0.419
H 0.108 1.763 1.311
H 0.257 -0.962 -0.063
H -1.206 1.576 -0.916
H 0.309 1.012 -1.624
H -2.302 -0.541 -1.652
H -1.609 0.373 -3.006
H -1.029 -1.948 -2.902